Proton affinities (computed, gas phase, 298.15 K, from a machine-learned potential, ±0.03 eV)

**C=CC(OCC=C[Si](C)(C)C)C(F)F**

ion formed,atom,proton affinity (eV)
C=CC([OH+]CC=C[Si](C)(C)C)C(F)F,O,8.550

**C=CC(OCC=C[Si](C)(C)C)[N+](=O)[O-]**

ion formed,atom,proton affinity (eV)
C=CC([OH+]CC=C[Si](C)(C)C)[N+](=O)[O-],O,8.305